Calculated forces (eV/Å, ±0.009) and positions (Å), distorted molecules. Atoms in the order of the SMILES, hydrogens last

# C=C(/C=C/[Si](C)(C)C)C1CC1

Energy above the relaxed shape: 1.595 eV

Forces:
C1 1.553 2.268 -2.568
C2 -1.750 -2.275 1.128
C3 2.771 1.734 -4.503
C4 0.017 -1.295 0.730
Si5 0.744 0.962 -0.568
C6 0.640 -0.724 1.729
C7 1.844 -0.355 0.761
C8 -0.775 2.337 -0.722
C9 4.393 1.860 5.649
C10 3.704 3.373 -1.201
C11 -3.413 -0.377 -3.356
H12 0.275 0.011 -0.514
H13 -1.543 -0.677 2.587
H14 -1.197 -0.788 2.069
H15 -0.563 -0.091 0.604
H16 -0.491 0.651 -0.543
H17 0.146 -0.119 -0.298
H18 -0.596 -0.368 -0.337
H19 -0.386 0.145 -0.032
H20 -1.081 0.387 -0.911
H21 -0.245 -0.211 0.250
H22 -0.302 -0.523 -0.321
H23 0.730 -0.715 -0.313
H24 -0.272 -0.926 1.109
H25 -1.975 -1.622 -1.165
H26 -2.418 -0.182 0.720
H27 -1.373 -3.028 0.059
H28 1.542 0.330 -0.012
H29 0.022 0.221 -0.027

Positions:
C1 0.871 -3.151 -0.167
C2 0.890 -1.814 -0.496
C3 0.087 -0.920 0.433
C4 0.009 0.413 0.127
Si5 -0.921 1.530 1.272
C6 -1.653 0.634 2.678
C7 0.246 2.843 1.894
C8 -2.222 2.372 0.291
C9 1.502 -1.348 -1.771
C10 1.790 -2.229 -2.914
C11 0.804 -1.072 -2.936
H12 1.388 -3.913 -0.715
H13 0.333 -3.529 0.602
H14 -0.266 -1.413 1.256
H15 0.565 0.735 -0.776
H16 -0.889 0.066 3.280
H17 -2.146 1.319 3.386
H18 -2.368 -0.112 2.400
H19 -0.178 3.576 2.572
H20 1.107 2.392 2.505
H21 0.727 3.392 1.066
H22 -2.955 1.694 -0.104
H23 -2.833 3.121 0.877
H24 -1.829 2.982 -0.593
H25 2.391 -0.591 -1.440
H26 2.860 -2.056 -3.371
H27 1.564 -3.207 -2.911
H28 -0.299 -1.344 -2.959
H29 1.050 -0.230 -3.557

# CC(=O)Nc1ccon1

Energy above the relaxed shape: 0.233 eV

Forces:
C1 -2.655 -1.469 4.906
C2 0.303 -0.068 -0.873
O3 0.024 0.061 0.186
N4 0.017 -0.228 -0.132
C5 0.033 -0.020 0.031
C6 0.038 0.009 0.006
C7 -0.016 -0.022 -0.012
O8 0.002 0.007 -0.005
N9 -0.001 -0.002 0.002
H10 1.537 0.841 -3.153
H11 0.902 0.214 -0.341
H12 -0.139 0.677 -0.608
H13 -0.019 0.003 -0.009
H14 -0.022 0.000 0.004
H15 -0.003 0.000 -0.001

Positions:
C1 0.348 -1.957 -2.001
C2 0.566 -0.842 -0.966
O3 1.661 -0.341 -0.825
N4 -0.536 -0.435 -0.255
C5 -0.546 0.574 0.694
C6 0.516 1.407 1.141
C7 -0.097 2.187 2.061
O8 -1.395 1.876 2.175
N9 -1.681 0.838 1.295
H10 0.772 -1.729 -2.878
H11 -0.745 -2.186 -2.074
H12 0.801 -2.869 -1.539
H13 -1.420 -0.884 -0.420
H14 1.538 1.400 0.819
H15 0.251 2.982 2.696

# CC#C[C@H]1CC[C@@H]([N+](=O)[O-])CC1

Energy above the relaxed shape: 10.024 eV

Forces:
C1 -0.197 -1.862 1.330
C2 2.147 6.922 -8.153
C3 -1.676 -7.488 10.257
C4 2.681 3.868 1.979
C5 -4.232 4.183 -6.791
C6 5.182 -6.495 -4.502
C7 3.105 4.228 6.113
N8 -2.540 -5.539 -2.176
O9 -1.003 4.287 -1.639
O10 0.433 0.180 2.323
C11 -16.978 -7.548 0.848
C12 -5.895 -7.306 -15.972
H13 1.916 0.223 -0.076
H14 -0.417 2.237 1.411
H15 -1.306 -1.810 -1.091
H16 -2.612 -0.806 0.245
H17 -0.069 -0.106 1.277
H18 2.011 -1.916 -0.994
H19 -3.356 0.033 0.113
H20 0.487 0.912 3.636
H21 -0.332 0.308 -0.990
H22 -0.675 2.618 0.531
H23 15.665 4.300 -2.016
H24 2.305 1.595 0.242
H25 5.357 4.982 14.094

Positions:
C1 0.590 -3.255 3.174
C2 0.486 -2.218 2.216
C3 0.789 -1.333 1.225
C4 0.751 -0.222 0.397
C5 0.247 -0.832 -0.751
C6 0.193 0.445 -1.937
C7 -0.435 1.677 -1.842
N8 -1.817 1.741 -1.805
O9 -2.407 2.350 -2.635
O10 -2.380 0.693 -1.409
C11 0.091 2.197 -0.179
C12 -0.131 1.050 0.893
H13 -0.486 -3.467 3.549
H14 0.959 -4.272 2.669
H15 1.284 -2.770 3.990
H16 1.904 0.169 0.225
H17 -0.793 -1.141 -0.853
H18 0.786 -1.546 -1.232
H19 1.443 0.619 -2.032
H20 -0.042 -0.029 -3.180
H21 0.026 2.502 -2.338
H22 -0.693 2.833 0.014
H23 0.915 2.369 -0.304
H24 -1.233 0.586 0.897
H25 0.188 1.334 1.634